Relaxed molecules, calculated positions (Å). Atoms in no particular order

atom x y z
H1 -0.035 -0.048 2.519
H2 1.369 -0.297 1.496
H3 -1.791 1.634 0.692
C4 0.418 0.231 1.569
H5 -0.656 -1.178 0.369
C6 1.376 -0.245 -1.297
C7 -1.885 0.548 0.638
H8 2.154 0.030 -0.586
H9 -2.575 0.308 -0.170
H10 0.626 1.304 1.601
H11 -0.664 0.140 -1.731
C12 -0.521 -0.094 0.413
C13 1.301 -1.716 -1.350
N14 1.211 -2.868 -1.352
H15 -2.324 0.205 1.573
F16 1.771 0.218 -2.538
H17 0.183 1.455 -0.917
C18 0.040 0.372 -0.930

Bonds of each atom but hydrogen, with their lengths:
C4: H1 1.089, H2 1.090, H10 1.093, C12 1.524
C6: H8 1.089, C13 1.474, F16 1.382, C18 1.517
C7: H3 1.091, H9 1.089, C12 1.524, H15 1.088
C12: C4 1.524, H5 1.093, C7 1.524, C18 1.528
C13: C6 1.474, N14 1.156
N14: C13 1.156
F16: C6 1.382
C18: C6 1.517, H11 1.091, C12 1.528, H17 1.092

Triple bond: C13#N14

SMILES: CC(C)C[C@H](F)C#N

Atoms in the order of the SMILES: C4, C12, C7, C18, C6, F16, C13, N14


atom x y z
C1 0.016 -1.116 0.841
H2 -1.263 -0.499 -2.085
C3 -0.566 0.316 -2.278
C4 0.247 -3.213 2.008
H5 0.626 -3.571 2.958
N6 0.729 -1.915 1.728
H7 -0.835 -3.203 1.980
H8 1.728 -1.797 1.752
H9 -1.041 1.020 -2.963
H10 -1.338 2.392 1.065
O11 -1.127 -1.382 0.516
C12 1.201 2.447 -0.952
H13 -2.321 1.091 0.381
Si14 -0.115 1.154 -0.686
H15 2.100 2.018 -1.398
H16 1.481 2.934 -0.016
H17 0.837 3.222 -1.628
H18 1.596 0.159 0.743
C19 -1.609 1.880 0.141
H20 -2.102 2.602 -0.513
Cl21 0.775 -4.444 0.786
N22 0.666 -0.001 0.395
H23 0.314 -0.096 -2.773

Bonds of each atom but hydrogen, with their lengths:
C1: N6 1.391, O11 1.218, N22 1.366
C3: H2 1.090, H9 1.091, Si14 1.855, H23 1.090
C4: H5 1.084, N6 1.413, H7 1.082, Cl21 1.813
N6: C1 1.391, C4 1.413, H8 1.006
O11: C1 1.218
C12: Si14 1.864, H15 1.091, H16 1.092, H17 1.091
Si14: C3 1.855, C12 1.864, C19 1.856, N22 1.764
C19: H10 1.091, H13 1.090, Si14 1.856, H20 1.092
Cl21: C4 1.813
N22: C1 1.366, Si14 1.764, H18 1.006

Double bond: C1=O11

SMILES: C[Si](C)(C)NC(=O)NCCl

Atoms in the order of the SMILES: C3, Si14, C12, C19, N22, C1, O11, N6, C4, Cl21


atom x y z
H1 2.096 0.599 1.755
C2 1.448 -1.201 1.055
N3 1.861 -0.309 2.136
C4 -1.028 2.832 -2.464
H5 -1.380 -2.154 0.559
C6 0.256 -0.753 0.281
C7 -0.919 1.832 -1.797
C8 -0.808 0.659 -1.017
H9 1.226 -2.181 1.472
H10 1.087 -0.161 2.771
H11 -1.121 3.712 -3.049
O12 0.392 0.412 -0.410
C13 -1.695 -0.331 -0.723
H14 -2.710 -0.386 -1.072
H15 2.294 -1.321 0.380
C16 -1.000 -1.247 0.124

Bonds of each atom but hydrogen, with their lengths:
C2: N3 1.461, C6 1.490, H9 1.088, H15 1.089
N3: H1 1.012, C2 1.461, H10 1.012
C4: C7 1.207, H11 1.061
C6: C2 1.490, O12 1.361, C16 1.359
C7: C4 1.207, C8 1.413
C8: C7 1.413, O12 1.367, C13 1.361
O12: C6 1.361, C8 1.367
C13: C8 1.361, H14 1.075, C16 1.428
C16: H5 1.075, C6 1.359, C13 1.428

Triple bond: C4#C7
Aromatic bonds: C6:O12, C6:C16, C8:O12, C8:C13, C13:C16

SMILES: C#Cc1ccc(CN)o1

Atoms in the order of the SMILES: C4, C7, C8, C13, C16, C6, C2, N3, O12


atom x y z
C1 0.375 -0.516 2.026
O2 1.076 -0.435 -0.257
H3 2.528 -0.729 -2.334
C4 -0.837 2.505 -1.601
H5 -2.093 -2.367 3.432
H6 -0.619 1.605 0.340
H7 1.148 0.199 2.268
H8 -0.877 2.226 -2.646
C9 0.698 0.639 -1.029
C10 -0.461 -1.040 3.006
H11 -0.342 -0.725 4.033
H12 3.177 0.751 -3.065
H13 3.364 0.450 -1.331
H14 -0.845 -2.164 -0.672
C15 0.211 -0.922 0.710
C16 2.694 0.339 -2.184
Cl17 -2.404 3.266 -1.191
H18 -1.427 0.592 -0.827
C19 -1.445 -1.963 2.668
H20 -2.343 -3.097 1.081
C21 -1.587 -2.371 1.346
C22 -0.609 1.304 -0.709
H23 -0.068 3.257 -1.466
N24 1.444 1.050 -1.959
C25 -0.756 -1.853 0.360

Bonds of each atom but hydrogen, with their lengths:
C1: H7 1.080, C10 1.391, C15 1.387
O2: C9 1.376, C15 1.386
C4: H8 1.082, Cl17 1.790, C22 1.513, H23 1.084
C9: O2 1.376, C22 1.501, N24 1.261
C10: C1 1.391, H11 1.081, C19 1.391
C15: C1 1.387, O2 1.386, C25 1.387
C16: H3 1.091, H12 1.086, H13 1.090, N24 1.456
Cl17: C4 1.790
C19: H5 1.080, C10 1.391, C21 1.391
C21: C19 1.391, H20 1.081, C25 1.390
C22: C4 1.513, H6 1.091, C9 1.501, H18 1.091
N24: C9 1.261, C16 1.456
C25: H14 1.082, C15 1.387, C21 1.390

Double bond: C9=N24
Aromatic bonds: C1:C10, C1:C15, C10:C19, C15:C25, C19:C21, C21:C25

SMILES: C/N=C(/CCCl)Oc1ccccc1

Atoms in the order of the SMILES: C16, N24, C9, C22, C4, Cl17, O2, C15, C25, C21, C19, C10, C1


atom x y z
N1 2.882 1.985 1.124
H2 2.469 -2.478 -0.184
H3 3.235 -0.840 0.058
H4 -3.346 0.252 -2.405
H5 2.295 -0.706 2.353
C6 -0.200 1.168 -0.154
C7 -1.424 0.503 -0.643
C8 1.056 -0.925 0.513
H9 -4.040 0.325 -0.778
O10 -2.304 1.430 -1.052
H11 1.508 -2.340 2.151
C12 2.434 -1.519 0.308
C13 -3.536 0.897 -1.553
C14 1.976 1.355 0.772
H15 -0.195 2.246 -0.212
H16 -4.126 1.758 -1.843
O17 -1.643 -0.684 -0.687
C18 1.868 -1.437 1.684
H19 0.214 -1.516 0.199
C20 0.875 0.527 0.348

Bonds of each atom but hydrogen, with their lengths:
N1: C14 1.158
C6: C7 1.476, H15 1.080, C20 1.349
C7: C6 1.476, O10 1.342, O17 1.208
C8: C12 1.515, C18 1.514, H19 1.076, C20 1.473
O10: C7 1.342, C13 1.433
C12: H2 1.078, H3 1.079, C8 1.515, C18 1.490
C13: H4 1.085, H9 1.087, O10 1.433, H16 1.083
C14: N1 1.158, C20 1.441
O17: C7 1.208
C18: H5 1.079, C8 1.514, H11 1.078, C12 1.490
C20: C6 1.349, C8 1.473, C14 1.441

Double bonds: C6=C20, C7=O17
Triple bond: N1#C14

SMILES: COC(=O)/C=C(/C#N)C1CC1

Atoms in the order of the SMILES: C13, O10, C7, O17, C6, C20, C14, N1, C8, C18, C12


atom x y z
H1 1.351 0.130 -4.481
C2 -0.633 0.464 1.771
O3 0.700 1.305 0.036
C4 0.515 -1.220 -1.449
H5 1.182 -1.645 -3.996
C6 0.198 -1.005 -0.158
C7 -1.510 -0.464 2.171
H8 -1.021 1.778 3.414
H9 -0.022 -1.864 0.458
H10 -0.620 2.596 1.889
C11 -0.400 1.738 2.522
H12 0.532 -2.252 -1.788
C13 1.131 -0.600 -3.717
C14 0.813 -0.231 -2.469
H15 0.782 0.811 -2.190
H16 0.647 1.825 2.812
C17 0.136 0.323 0.496
H18 -1.694 -1.365 1.605
H19 -2.087 -0.324 3.074

Bonds of each atom but hydrogen, with their lengths:
C2: C7 1.338, C11 1.497, C17 1.496
O3: C17 1.222
C4: C6 1.347, H12 1.086, C14 1.452
C6: C4 1.347, H9 1.080, C17 1.482
C7: C2 1.338, H18 1.080, H19 1.081
C11: C2 1.497, H8 1.088, H10 1.089, H16 1.090
C13: H1 1.079, H5 1.083, C14 1.340
C14: C4 1.452, C13 1.340, H15 1.079
C17: C2 1.496, O3 1.222, C6 1.482

Double bonds: C2=C7, O3=C17, C4=C6, C13=C14

SMILES: C=C/C=C\C(=O)C(=C)C

Atoms in the order of the SMILES: C13, C14, C4, C6, C17, O3, C2, C7, C11